Conformers of CN(c1c[nH]c2c1CCSCC2)[C@H]1C[C@@H](B(O)O)N[C@H]2CCC[C@@H]12, computed (isolated molecules, atoms numbered as in the SMILES, hydrogens last, ±0.004 eV):

conformer	shape	ΔE (eV)
1	C1-N2-C3-C4 -49°; C1-N2-C13-C14 176°; C14-C15-B16-O17 -18°; C15-B16-O17-H42 4°; C15-B16-O18-H43 -180°; N2 on C13 equatorial; B16 on C15 equatorial; C21 on C20 equatorial; C23 on C24 axial	0.000
2	C1-N2-C3-C4 -14°; C1-N2-C13-C14 -51°; C14-C15-B16-O17 -81°; C15-B16-O17-H42 176°; C15-B16-O18-H43 0°; N2 on C13 equatorial; B16 on C15 equatorial; C21 on C20 equatorial; C23 on C24 axial; hydrogen bond O18-H···N19 2.23 Å	0.127
3	C1-N2-C3-C4 -95°; C1-N2-C13-C14 -175°; C14-C15-B16-O17 -31°; C15-B16-O17-H42 4°; C15-B16-O18-H43 -1°; N2 on C13 equatorial; B16 on C15 equatorial; C21 on C20 equatorial; C23 on C24 axial; hydrogen bond O18-H···N19 2.21 Å	0.141
4	C1-N2-C3-C4 -26°; C1-N2-C13-C14 -60°; C14-C15-B16-O17 -86°; C15-B16-O17-H42 176°; C15-B16-O18-H43 -178°; N2 on C13 equatorial; B16 on C15 equatorial; C21 on C20 equatorial; C23 on C24 axial	0.267